Calculated reaction enthalpies from bond strengths (gas phase, 298.15 K, bond dissociation enthalpies in kcal/mol, ±0.6 kcal/mol)

C[Si](C)(C)c1cc(B(O)O)[nH]n1 + ammonia, N → C[Si](C)(C)N + OB(O)c1ccn[nH]1
Broken: Si-C in C[Si](C)(C)c1cc(B(O)O)[nH]n1 109.6, N-H in ammonia, N 107.2
Formed: Si-N in C[Si](C)(C)N 109.6, C-H in OB(O)c1ccn[nH]1 117.8
ΔH = 216.8 - 227.4 = -10.6 kcal/mol